## Conformers of CC(=O)/C=C/C=N, calculated (gas phase, atoms numbered as in the SMILES, hydrogens last, from a machine-learned potential, ±0.1 kcal/mol)

conformer,shape,ΔE (kcal/mol)
1,C1-C2-C4-C5 0°; C4-C5-C6-N7 180°,0.00
2,C1-C2-C4-C5 180°; C4-C5-C6-N7 -180°,1.10
3,C1-C2-C4-C5 0°; C4-C5-C6-N7 -180°,1.39
4,C1-C2-C4-C5 180°; C4-C5-C6-N7 179°,1.57
5,C1-C2-C4-C5 1°; C4-C5-C6-N7 -1°,3.07